## Conformers (computed, gas phase, atoms numbered as in the SMILES, hydrogens last, machine-learned potential, ±0.1 kcal/mol)

### C#CO/N=C/[C@]1(O)Cc2ncsc2C1

| conformer | shape | energy above the lowest (kcal/mol) |
| --- | --- | --- |
| 1 | C2-O3-N4-C5 179°; N4-C5-C6-O7 0°; C5-C6-O7-H17 -2°; hydrogen bond O7-H···N4 2.05 Å | 0.00 |
| 2 | C2-O3-N4-C5 -179°; N4-C5-C6-O7 -140°; C5-C6-O7-H17 -176° | 1.07 |
| 3 | C2-O3-N4-C5 -179°; N4-C5-C6-O7 128°; C5-C6-O7-H17 -75° | 1.34 |
| 4 | C2-O3-N4-C5 179°; N4-C5-C6-O7 125°; C5-C6-O7-H17 -74° | 1.34 |

### C#CO/N=C\[C@]1(O)Cc2ncsc2C1

| conformer | shape | energy above the lowest (kcal/mol) |
| --- | --- | --- |
| 1 | C2-O3-N4-C5 180°; N4-C5-C6-O7 -180°; C5-C6-O7-H17 -177° | 0.00 |
| 2 | C2-O3-N4-C5 179°; N4-C5-C6-O7 -53°; C5-C6-O7-H17 54°; hydrogen bond O7-H···O3 2.02 Å | 0.26 |
| 3 | C2-O3-N4-C5 -179°; N4-C5-C6-O7 53°; C5-C6-O7-H17 -55°; hydrogen bond O7-H···O3 2.02 Å | 0.52 |
| 4 | C2-O3-N4-C5 179°; N4-C5-C6-O7 -177°; C5-C6-O7-H17 -81° | 0.97 |

### C#CO/N=C/[C@H]1C[C@H]2CCC[C@@]2(OCc2nnno2)C1

| conformer | shape | energy above the lowest (kcal/mol) |
| --- | --- | --- |
| 1 | C2-O3-N4-C5 -179°; N4-C5-C6-C7 -116°; C11-C12-O13-C14 59°; C12-O13-C14-C15 -170°; O13-C14-C15-N16 -122° | 0.00 |
| 2 | C2-O3-N4-C5 -179°; N4-C5-C6-C7 124°; C11-C12-O13-C14 62°; C12-O13-C14-C15 -155°; O13-C14-C15-N16 -124° | 0.27 |
| 3 | C2-O3-N4-C5 -179°; N4-C5-C6-C7 122°; C11-C12-O13-C14 -58°; C12-O13-C14-C15 96°; O13-C14-C15-N16 -135° | 0.42 |
| 4 | C2-O3-N4-C5 -178°; N4-C5-C6-C7 0°; C11-C12-O13-C14 -58°; C12-O13-C14-C15 98°; O13-C14-C15-N16 -133° | 0.60 |
| 5 | C2-O3-N4-C5 180°; N4-C5-C6-C7 124°; C11-C12-O13-C14 178°; C12-O13-C14-C15 176°; O13-C14-C15-N16 -121° | 1.09 |